Electron affinities of radicals, calculated (isolated molecules, 298.15 K, ±0.6 kcal/mol)

| radical | anion | electron affinity (kcal/mol) |
| --- | --- | --- |
| NC(Oc1cnc(C([O])=O)cn1)c1nnon1 | NC(Oc1cnc(C(=O)[O-])cn1)c1nnon1 | 92.1 |